Relaxed molecules: calculated positions (Å); atoms in no particular order

18
C7H9ClO
Cl 0.59 -0.44 2.21
C -3.22 0.27 -0.40
C 0.45 0.04 0.48
C 0.01 -1.14 -0.37
H 0.05 -0.81 -1.41
H 3.07 2.36 0.18
H -1.43 -1.98 1.00
H -3.94 1.04 -0.55
C 2.05 2.01 0.10
C -1.40 -1.64 -0.04
H -1.63 -2.50 -0.67
C 1.77 0.58 0.05
H -0.30 0.83 0.45
H 1.29 2.68 0.49
C -2.41 -0.61 -0.23
H 0.72 -1.95 -0.24
H 2.60 -0.12 0.09
O 1.72 1.37 -1.14

Bonds of each atom but hydrogen, with their lengths:
Cl1: C3 1.80
C2: H8 1.06, C15 1.21
C3: Cl1 1.80, C4 1.52, C12 1.49, H13 1.09
C4: C3 1.52, H5 1.09, C10 1.53, H16 1.08
C9: H6 1.08, C12 1.46, H14 1.09, O18 1.43
C10: C4 1.53, H7 1.09, H11 1.09, C15 1.46
C12: C3 1.49, C9 1.46, H17 1.09, O18 1.43
C15: C2 1.21, C10 1.46
O18: C9 1.43, C12 1.43

Triple bond: C2#C15

SMILES: C#CCC[C@@H](Cl)[C@@H]1CO1

Atoms in the order of the SMILES: C2, C15, C10, C4, C3, Cl1, C12, C9, O18


23
C8H10F3NO
H 0.37 1.73 0.66
H -0.46 -0.43 2.32
F 0.80 2.58 -1.68
O 0.18 0.44 -1.59
H -1.26 1.46 1.25
H -1.59 1.43 -1.14
C -0.64 -1.43 0.39
F 1.59 1.13 -3.07
N 2.14 -2.79 2.47
C 1.48 -0.47 1.44
F -0.45 1.80 -3.24
H 1.94 -0.38 0.45
H -1.81 -1.18 -1.46
H 1.89 0.32 2.07
H 0.15 -1.87 -0.21
C 0.52 1.47 -2.38
C 1.87 -1.76 2.01
H -2.57 -0.51 -0.01
H -1.12 -2.23 0.95
C -0.95 0.67 -0.70
C -1.62 -0.68 -0.52
C -0.04 -0.34 1.32
C -0.44 1.01 0.69

Bonds of each atom but hydrogen, with their lengths:
F3: C16 1.34
O4: C16 1.34, C20 1.46
C7: H15 1.09, H19 1.09, C21 1.53, C22 1.55
F8: C16 1.32
N9: C17 1.16
C10: H12 1.10, H14 1.09, C17 1.46, C22 1.53
F11: C16 1.34
C16: F3 1.34, O4 1.34, F8 1.32, F11 1.34
C17: N9 1.16, C10 1.46
C20: O4 1.46, H6 1.09, C21 1.52, C23 1.52
C21: C7 1.53, H13 1.08, H18 1.09, C20 1.52
C22: H2 1.09, C7 1.55, C10 1.53, C23 1.54
C23: H1 1.08, H5 1.09, C20 1.52, C22 1.54

Triple bond: N9#C17

SMILES: N#CC[C@@H]1CC[C@H](OC(F)(F)F)C1

Atoms in the order of the SMILES: N9, C17, C10, C22, C7, C21, C20, O4, C16, F3, F11, F8, C23


18
C5H11BrSi
Br 2.97 -0.55 -0.34
H 0.64 -2.38 -0.53
H -1.74 -2.81 -0.83
H 0.31 0.33 -1.58
C 0.45 -0.79 0.99
H -0.44 2.98 0.82
H 1.34 1.72 -1.27
Si -0.85 2.06 -0.26
C 0.63 1.03 -0.80
H 1.04 -1.28 1.76
H 1.67 0.97 1.08
H -0.39 -0.29 1.49
H -2.14 -1.50 0.41
H -1.33 2.85 -1.41
C -1.39 -2.05 -0.14
C 1.30 0.28 0.33
C -0.09 -1.81 0.04
H -1.96 1.22 0.24

Bonds of each atom but hydrogen, with their lengths:
Br1: C16 1.98
C5: H10 1.09, H12 1.10, C16 1.52, C17 1.49
Si8: H6 1.48, C9 1.88, H14 1.48, H18 1.48
C9: H4 1.10, H7 1.10, Si8 1.88, C16 1.51
C15: H3 1.08, H13 1.08, C17 1.33
C16: Br1 1.98, C5 1.52, C9 1.51, H11 1.08
C17: H2 1.09, C5 1.49, C15 1.33

Double bond: C15=C17

SMILES: C=CC[C@@H](Br)C[SiH3]

Atoms in the order of the SMILES: C15, C17, C5, C16, Br1, C9, Si8